## Reaction enthalpies from bond strengths (computed, gas phase, 298.15 K, bond dissociation enthalpies in kJ/mol, machine-learned potential, ±2 kJ/mol)

CS(=O)(=O)c1cc(CN)no1 + chloromethane, CCl → CCc1cc(S(C)(=O)=O)on1 + NCl
Broken: C-N in CS(=O)(=O)c1cc(CN)no1 321.4, C-Cl in chloromethane, CCl 349.7
Formed: C-C in CCc1cc(S(C)(=O)=O)on1 341.3, N-Cl in NCl 256.4
ΔH = 671.1 - 597.7 = 73.4 kJ/mol